Proton affinities of COC(=O)C1C=CCCC1c1ccc(Cl)cc1, calculated (gas phase, 298.15 K, machine-learned potential, ±0.6 kcal/mol):

| ion formed | atom | proton affinity (kcal/mol) |
| --- | --- | --- |
| COC(=[OH+])C1C=CCCC1c1ccc(Cl)cc1 | O | 206.7 |
| C[OH+]C(=O)C1C=CCCC1c1ccc(Cl)cc1 | O | 190.2 |